Computed forces (±0.009 eV/Å), one bond to hydrogen stretched or pressed. Atoms in the order of the SMILES, hydrogens last

molecule,bond,relaxed length (Å),length (Å),"force on H, away from its neighbour (eV/Å)",energy above the relaxed shape (eV)
[SiH3]/C=C/c1cccc(Cc2ccccc2)c1,C9–H25,1.091,1.004,3.674,0.147